## Interaction energies, computed (gas phase, molecules kept rigid in the shapes that they have in contact, zero with the same shapes far apart, ±0.004 eV)

### C=CC[C@@H](N)O and toluene, Cc1ccccc1, N···C

| distance (Å) | interaction energy (eV) |
| --- | --- |
| 3.14 | -0.102 |
| 3.34 | -0.185 |
| 3.54 | -0.204 |
| 3.74 | -0.193 |
| 3.94 | -0.170 |
| 4.24 | -0.132 |
| 4.54 | -0.099 |
| 5.04 | -0.061 |
| 5.54 | -0.037 |
| 6.54 | -0.015 |
| 7.54 | -0.007 |
| 9.54 | -0.002 |

### C#CC[P@@H]CCl and ethylene oxide, C1CO1, P···O

| distance (Å) | interaction energy (eV) |
| --- | --- |
| 2.71 | -0.174 |
| 2.91 | -0.256 |
| 3.11 | -0.276 |
| 3.31 | -0.264 |
| 3.51 | -0.238 |
| 3.81 | -0.191 |
| 4.11 | -0.148 |
| 4.61 | -0.094 |
| 5.11 | -0.060 |
| 6.11 | -0.026 |
| 7.11 | -0.013 |
| 9.11 | -0.005 |

### hydroxylamine, NO and chlorine, ClCl, N···Cl

| distance (Å) | interaction energy (eV) |
| --- | --- |
| 2.18 | -0.066 |
| 2.38 | -0.202 |
| 2.58 | -0.232 |
| 2.78 | -0.216 |
| 2.98 | -0.184 |
| 3.28 | -0.132 |
| 3.58 | -0.091 |
| 4.08 | -0.047 |
| 4.58 | -0.025 |
| 5.58 | -0.007 |
| 6.58 | -0.002 |
| 8.58 | 0.000 |

### C=C(C)C1CC1 and fluorobenzene, Fc1ccccc1, C···C

| distance (Å) | interaction energy (eV) |
| --- | --- |
| 3.23 | -0.065 |
| 3.43 | -0.147 |
| 3.63 | -0.166 |
| 3.83 | -0.156 |
| 4.03 | -0.135 |
| 4.33 | -0.102 |
| 4.63 | -0.074 |
| 5.13 | -0.042 |
| 5.63 | -0.024 |
| 6.63 | -0.009 |
| 7.63 | -0.004 |
| 9.63 | -0.001 |

### C[C@@](N)(O)Cl and furan, c1ccoc1, H···O

| distance (Å) | interaction energy (eV) |
| --- | --- |
| 1.50 | -0.083 |
| 1.70 | -0.269 |
| 1.90 | -0.308 |
| 2.10 | -0.288 |
| 2.30 | -0.247 |
| 2.60 | -0.185 |
| 2.90 | -0.134 |
| 3.40 | -0.078 |
| 3.90 | -0.047 |
| 4.90 | -0.019 |
| 5.90 | -0.009 |
| 7.90 | -0.003 |

### C/C(O)=C/CCl and methyl formate, COC=O, H···O

| distance (Å) | interaction energy (eV) |
| --- | --- |
| 1.49 | -0.200 |
| 1.69 | -0.411 |
| 1.89 | -0.457 |
| 2.09 | -0.431 |
| 2.29 | -0.380 |
| 2.59 | -0.297 |
| 2.89 | -0.226 |
| 3.39 | -0.144 |
| 3.89 | -0.093 |
| 4.89 | -0.044 |
| 5.89 | -0.024 |
| 7.89 | -0.010 |